## Computed tautomeric equilibria (gas phase, 298.15 K, ±0.3 to 0.9 kcal/mol)

tautomer A: tautomer B | ΔH (A to B) (kcal/mol) | ΔG (A to B) (kcal/mol) | B at equilibrium (%)
O=CCC=NCO: OC=CC=NCO | -4.3 | -3.1 | >99
O=CC=CNCO: OC=CC=NCO | 2.2 | 2.6 | 1
C=C(O)c1cc(C(=O)O)nc(Cl)n1: CC(=O)c1cc(C(=O)O)nc(Cl)n1 | -6.3 | -7.1 | >99
CC=C(O)OCN(C)C: CCC(=O)OCN(C)C | -25.1 | -25.9 | >99
CC(O)=Nc1ccc(F)cc1: CC(=O)Nc1ccc(F)cc1 | -10.4 | -10.9 | >99
C=C(O)Nc1ccc(F)cc1: CC(=O)Nc1ccc(F)cc1 | -24.2 | -24.8 | >99
NCC=CC(O)=CS: NCC=CC(=O)CS | -4.9 | -6.1 | >99
NCC=CC(O)C=S: NCC=CC(=O)CS | -15.4 | -16.0 | >99
C=C(O)C=C(C)O: CC(=O)CC(C)=O | -15.0 | -15.9 | >99
C=C(O)CC(C)=O: CC(=O)CC(C)=O | -10.3 | -10.9 | >99
CC(=O)C=C(C)O: CC(=O)CC(C)=O | 3.7 | 3.2 | <1
C=C(O)CC(=C)O: CC(=O)CC(C)=O | -22.7 | -23.7 | >99
C=C(O)CCBc1ccc([N+](=O)[O-])cc1: CC(=O)CCBc1ccc([N+](=O)[O-])cc1 | -11.8 | -13.0 | >99
CC(O)=CCBc1ccc([N+](=O)[O-])cc1: CC(=O)CCBc1ccc([N+](=O)[O-])cc1 | -6.8 | -8.3 | >99
CN(C)C1CC(Br)=C(O)O1: CN(C)C1CC(Br)C(=O)O1 | -22.0 | -22.2 | >99
CP(C)C=C(N)C(C)(C)C: CP(C)CC(=N)C(C)(C)C | -0.3 | -0.1 | 54
O=C(O)C(Cc1ccccc1)NC1SCCCC1=C(O)O: O=C(O)C(Cc1ccccc1)NC1SCCCC1C(=O)O | -25.2 | -25.0 | >99
O=C(O)C1CCCSC1NC(Cc1ccccc1)=C(O)O: O=C(O)C(Cc1ccccc1)NC1SCCCC1C(=O)O | -22.1 | -21.6 | >99
OC(O)=C(Cc1ccccc1)NC1SCCCC1=C(O)O: O=C(O)C(Cc1ccccc1)NC1SCCCC1C(=O)O | -45.0 | -45.0 | >99
COc1nc(C(=N)O)cs1: COc1nc(C(N)=O)cs1 | -13.1 | -13.7 | >99